Bonds broken and formed, computed (isolated molecules, 298.15 K, bond dissociation enthalpies in kJ/mol, from a machine-learned potential, ±2 kJ/mol):

CC(C)CCCCC#N + F → N#CCCCF + CC(C)C
Broken: C-C in CC(C)CCCCC#N 373.4, F-H in F 570.3
Formed: C-F in N#CCCCF 473.8, C-H in CC(C)C 425.8
ΔH = 943.7 - 899.6 = 44.1 kJ/mol

CC(C)CCCCS + OO → CC(C)CO + OCCCS
Broken: C-C in CC(C)CCCCS 370.8, O-O in OO 209.5
Formed: C-O in CC(C)CO 394.9, C-O in OCCCS 394.0
ΔH = 580.3 - 788.9 = -208.6 kJ/mol

CCCCC(=O)N=[N+]=[N-] + BrBr → CCBr + [N-]=[N+]=NC(=O)CCBr
Broken: C-C in CCCCC(=O)N=[N+]=[N-] 372.0, Br-Br in BrBr 192.5
Formed: C-Br in CCBr 296.5, C-Br in [N-]=[N+]=NC(=O)CCBr 293.0
ΔH = 564.5 - 589.5 = -25.0 kJ/mol

CCCCC(=O)OO + CCl → CCCC + O=C(CCl)OO
Broken: C-C in CCCCC(=O)OO 362.2, C-Cl in CCl 349.7
Formed: C-C in CCCC 373.9, C-Cl in O=C(CCl)OO 311.8
ΔH = 711.9 - 685.7 = 26.2 kJ/mol

CCCCCCC(C)C + OO → CCCCCCO + CC(C)O
Broken: C-C in CCCCCCC(C)C 362.1, O-O in OO 209.5
Formed: C-O in CCCCCCO 393.2, C-O in CC(C)O 398.9
ΔH = 571.6 - 792.1 = -220.5 kJ/mol

CCCCCCCC + ClCl → CCCCCCCl + CCCl
Broken: C-C in CCCCCCCC 367.3, Cl-Cl in ClCl 242.0
Formed: C-Cl in CCCCCCCl 356.1, C-Cl in CCCl 354.2
ΔH = 609.3 - 710.3 = -101.0 kJ/mol

CCCCCCON=O + Cl → O=NOCCCl + CCCC
Broken: C-C in CCCCCCON=O 376.8, Cl-H in Cl 431.1
Formed: C-Cl in O=NOCCCl 353.5, C-H in CCCC 423.9
ΔH = 807.9 - 777.4 = 30.5 kJ/mol

CCCCCCS + OO → OCS + CCCCCO
Broken: C-C in CCCCCCS 348.0, O-O in OO 209.5
Formed: C-O in OCS 372.7, C-O in CCCCCO 392.6
ΔH = 557.5 - 765.3 = -207.8 kJ/mol